Enthalpies of isomers (calculated, isolated molecules, 298.15 K, ±1 kJ/mol)

**C14H24O**

isomer                               relative enthalpy (kJ/mol)
C1CC[C@@H]2CCC[C@H]3CCC[C@@]23COC1   0.0
C1CC[C@@H]2CCC[C@@H]3CCC[C@]23COC1   1.2
C1CC[C@@H]2CCC[C@H]3CCC[C@]23COC1    40.8
C1CC[C@@H]2CCC[C@@H]3CCC[C@@]23COC1  8.0

**C5H5F3O3**

isomer                          relative enthalpy (kJ/mol)
COC(=O)[C@@H]1O[C@@H]1C(F)(F)F  13.6
COC(=O)[C@@H]1O[C@H]1C(F)(F)F   0.0